**Acidities (computed, isolated molecules, 298.15 K, ±0.4 kcal/mol)**

OB(O)OCC(F)(F)F

ion formed	atom	deprotonation enthalpy (kcal/mol)
[O-]B(O)OCC(F)(F)F	O	348.6

OB(O)OCC1CO1

ion formed	atom	deprotonation enthalpy (kcal/mol)
[O-]B(O)OCC1CO1	O	352.7

OB(O)OCCCl

ion formed	atom	deprotonation enthalpy (kcal/mol)
[O-]B(O)OCCCl	O	350.8

OB(O)OCCF

ion formed	atom	deprotonation enthalpy (kcal/mol)
[O-]B(O)OCCF	O	353.0